**Computed conformers of Cc1ccc(-c2cccc(OC(F)(F)F)c2)cc1 (isolated molecules, atoms numbered as in the SMILES, hydrogens last, machine-learned potential, ±0.4 kJ/mol)**

conformer,shape,energy above the lowest (kJ/mol)
1,C4-C5-C6-C7 37°; C9-C10-O11-C12 93°; C10-O11-C12-F13 180°,0.0
2,C4-C5-C6-C7 -142°; C9-C10-O11-C12 169°; C10-O11-C12-F13 -55°,1.8
3,C4-C5-C6-C7 142°; C9-C10-O11-C12 16°; C10-O11-C12-F13 53°,2.2